Distorted molecules: calculated positions (Å), relaxed positions (Å), forces (eV/Å, ±0.009) and work on the way back, half of force times distance (eV); atoms in the order of the SMILES, hydrogens last

# F[C@@H](CCl)COc1ccccc1

| atom | x (Å) | y (Å) | z (Å) | x0 (Å) | y0 (Å) | z0 (Å) | Fx (eV/Å) | Fy (eV/Å) | Fz (eV/Å) | work (eV) |
| --- | --- | --- | --- | --- | --- | --- | --- | --- | --- | --- |
| F1 | -0.352 | 3.341 | -1.009 | -0.379 | 3.288 | -0.960 | -1.353 | 0.141 | 0.856 | 0.036 |
| C2 | 0.692 | 2.485 | -1.015 | 0.761 | 2.507 | -1.096 | 2.449 | 2.697 | -5.282 | 0.328 |
| C3 | 1.634 | 2.823 | 0.012 | 1.672 | 2.878 | 0.055 | 3.739 | 3.804 | -0.130 | 0.173 |
| Cl4 | 3.251 | 2.080 | -0.102 | 3.242 | 2.060 | -0.126 | -0.177 | -0.503 | -0.395 | 0.011 |
| C5 | 0.403 | 1.112 | -1.176 | 0.362 | 1.053 | -1.130 | -6.078 | -4.139 | 0.812 | 0.265 |
| O6 | -0.070 | 0.472 | 0.154 | -0.087 | 0.690 | 0.157 | 1.644 | 5.777 | -1.723 | 0.613 |
| C7 | -0.618 | -0.681 | 0.321 | -0.482 | -0.603 | 0.337 | 1.007 | -0.343 | 1.433 | 0.067 |
| C8 | -0.862 | -0.931 | 1.704 | -0.880 | -0.934 | 1.633 | -1.009 | -0.710 | 0.059 | 0.008 |
| C9 | -1.268 | -2.269 | 1.942 | -1.298 | -2.223 | 1.916 | 0.536 | -0.090 | -1.671 | 0.012 |
| C10 | -1.227 | -3.295 | 0.939 | -1.327 | -3.194 | 0.916 | 0.836 | 4.254 | 1.725 | 0.153 |
| C11 | -0.764 | -2.806 | -0.272 | -0.930 | -2.856 | -0.368 | -3.979 | -12.520 | -1.262 | 0.704 |
| C12 | -0.602 | -1.642 | -0.689 | -0.503 | -1.562 | -0.670 | 1.166 | 6.682 | -0.168 | 0.323 |
| H13 | 1.214 | 2.783 | -2.064 | 1.228 | 2.767 | -2.047 | -0.735 | -0.981 | 1.968 | 0.019 |
| H14 | 1.285 | 2.573 | 0.904 | 1.238 | 2.569 | 0.999 | -1.520 | -1.294 | 3.952 | 0.226 |
| H15 | 1.945 | 3.930 | 0.123 | 1.853 | 3.947 | 0.051 | -1.184 | -1.554 | -0.782 | 0.069 |
| H16 | 1.140 | 0.478 | -1.452 | 1.226 | 0.450 | -1.424 | 3.047 | -1.208 | -0.830 | 0.136 |
| H17 | -0.411 | 0.880 | -1.969 | -0.433 | 0.927 | -1.869 | 0.947 | 0.894 | 1.343 | 0.078 |
| H18 | -0.812 | -0.099 | 2.568 | -0.854 | -0.169 | 2.395 | -0.101 | -2.079 | -2.485 | 0.290 |
| H19 | -1.633 | -2.505 | 2.872 | -1.604 | -2.473 | 2.923 | -0.647 | -0.582 | 2.210 | 0.038 |
| H20 | -1.585 | -4.270 | 1.073 | -1.656 | -4.199 | 1.139 | -0.198 | -1.039 | 0.265 | -0.021 |
| H21 | -1.007 | -3.693 | -1.073 | -0.949 | -3.597 | -1.154 | 1.418 | 2.104 | 1.311 | 0.089 |
| H22 | -0.278 | -1.469 | -1.668 | -0.198 | -1.325 | -1.676 | 0.192 | 0.688 | -1.207 | 0.062 |

Sum of the work: 3.679 eV. Energy above the relaxed shape: 3.804 eV

# CS[C@@H](CC(C)(C)C)C(=O)O

| atom | x (Å) | y (Å) | z (Å) | x0 (Å) | y0 (Å) | z0 (Å) | Fx (eV/Å) | Fy (eV/Å) | Fz (eV/Å) | work (eV) |
| --- | --- | --- | --- | --- | --- | --- | --- | --- | --- | --- |
| C1 | -2.447 | -2.105 | -1.177 | -2.447 | -2.105 | -1.177 | 0.011 | 0.015 | -0.005 | 0.000 |
| S2 | -0.774 | -2.701 | -0.872 | -0.774 | -2.701 | -0.872 | -0.004 | -0.050 | 0.012 | 0.000 |
| C3 | -0.070 | -1.317 | 0.085 | -0.070 | -1.317 | 0.085 | -0.124 | -0.210 | -0.027 | 0.000 |
| C4 | -0.184 | 0.027 | -0.621 | -0.184 | 0.027 | -0.621 | -0.019 | -1.433 | 0.515 | 0.000 |
| C5 | 0.816 | 1.105 | -0.167 | 0.816 | 1.105 | -0.167 | -0.586 | -2.496 | 0.406 | 0.000 |
| C6 | 2.243 | 0.701 | -0.536 | 2.243 | 0.701 | -0.536 | -0.127 | 0.260 | -0.172 | 0.000 |
| C7 | 0.254 | 2.153 | -0.988 | 0.462 | 2.392 | -0.908 | 5.395 | 6.237 | 2.018 | 1.387 |
| C8 | 0.730 | 1.355 | 1.338 | 0.730 | 1.355 | 1.338 | -0.096 | 0.246 | -0.173 | 0.000 |
| C9 | -0.754 | -1.342 | 1.428 | -0.754 | -1.342 | 1.428 | -0.059 | 0.035 | -0.024 | 0.000 |
| O10 | -1.808 | -0.812 | 1.680 | -1.808 | -0.812 | 1.680 | 0.063 | -0.023 | -0.017 | 0.000 |
| O11 | -0.070 | -2.069 | 2.332 | -0.070 | -2.069 | 2.332 | -0.002 | -0.016 | 0.042 | 0.000 |
| H12 | -2.444 | -1.238 | -1.832 | -2.444 | -1.238 | -1.832 | -0.005 | -0.003 | 0.003 | 0.000 |
| H13 | -2.952 | -1.869 | -0.243 | -2.952 | -1.869 | -0.243 | -0.001 | 0.001 | 0.004 | 0.000 |
| H14 | -2.964 | -2.923 | -1.672 | -2.964 | -2.923 | -1.672 | -0.002 | -0.004 | -0.005 | 0.000 |
| H15 | 0.968 | -1.619 | 0.220 | 0.968 | -1.619 | 0.220 | -0.003 | 0.018 | -0.013 | 0.000 |
| H16 | -1.200 | 0.401 | -0.481 | -1.200 | 0.401 | -0.481 | 0.036 | -0.055 | 0.046 | 0.000 |
| H17 | -0.041 | -0.142 | -1.691 | -0.041 | -0.142 | -1.691 | 0.022 | -0.023 | 0.039 | 0.000 |
| H18 | 2.563 | -0.198 | -0.008 | 2.563 | -0.198 | -0.008 | -0.088 | 0.032 | 0.011 | 0.000 |
| H19 | 2.329 | 0.516 | -1.607 | 2.329 | 0.516 | -1.607 | 0.013 | -0.009 | -0.011 | 0.000 |
| H20 | 2.940 | 1.497 | -0.274 | 2.940 | 1.497 | -0.274 | -0.029 | 0.057 | -0.009 | 0.000 |
| H21 | -0.548 | 2.721 | -0.657 | -0.548 | 2.721 | -0.657 | -2.108 | 0.177 | 0.384 | 0.000 |
| H22 | 1.155 | 3.191 | -0.642 | 1.155 | 3.191 | -0.642 | -2.072 | -2.116 | -0.901 | 0.000 |
| H23 | 0.513 | 2.246 | -1.988 | 0.513 | 2.246 | -1.988 | -0.201 | -0.681 | -1.987 | 0.000 |
| H24 | 1.382 | 2.185 | 1.614 | 1.382 | 2.185 | 1.614 | -0.005 | 0.039 | -0.045 | 0.000 |
| H25 | -0.288 | 1.604 | 1.639 | -0.288 | 1.604 | 1.639 | -0.011 | -0.002 | 0.018 | 0.000 |
| H26 | 1.053 | 0.485 | 1.911 | 1.053 | 0.485 | 1.911 | -0.006 | 0.001 | -0.094 | 0.000 |
| H27 | -0.612 | -2.087 | 3.132 | -0.612 | -2.087 | 3.132 | 0.007 | 0.005 | -0.015 | 0.000 |

Sum of the work: 1.387 eV. Energy above the relaxed shape: 1.823 eV

# N[C@@H](CCO)Cc1ccc(Cl)cc1

| atom | x (Å) | y (Å) | z (Å) | x0 (Å) | y0 (Å) | z0 (Å) | Fx (eV/Å) | Fy (eV/Å) | Fz (eV/Å) | work (eV) |
| --- | --- | --- | --- | --- | --- | --- | --- | --- | --- | --- |
| N1 | 1.635 | -0.805 | 1.010 | 1.635 | -0.805 | 1.010 | 0.069 | -0.967 | -2.662 | 0.000 |
| C2 | 0.673 | 0.226 | 1.086 | 0.751 | 0.302 | 1.395 | 2.169 | 2.489 | 10.854 | 1.856 |
| C3 | 1.061 | 1.517 | 0.527 | 1.061 | 1.517 | 0.527 | -0.227 | 0.520 | -2.579 | 0.000 |
| C4 | 2.470 | 2.054 | 0.737 | 2.470 | 2.054 | 0.737 | 0.015 | -0.434 | 0.226 | 0.000 |
| O5 | 3.474 | 1.188 | 0.250 | 3.474 | 1.188 | 0.250 | 0.007 | -0.011 | -0.027 | 0.000 |
| C6 | -0.746 | -0.068 | 1.393 | -0.746 | -0.068 | 1.393 | -1.420 | -0.706 | -1.770 | 0.000 |
| C7 | -1.267 | -0.508 | 0.054 | -1.267 | -0.508 | 0.054 | -1.244 | -0.369 | -0.158 | 0.000 |
| C8 | -1.240 | -1.854 | -0.315 | -1.240 | -1.854 | -0.315 | 0.027 | 0.017 | -0.007 | 0.000 |
| C9 | -1.686 | -2.273 | -1.563 | -1.686 | -2.273 | -1.563 | 0.035 | -0.035 | -0.083 | 0.000 |
| C10 | -2.170 | -1.329 | -2.457 | -2.170 | -1.329 | -2.457 | 0.000 | -0.016 | 0.018 | 0.000 |
| Cl11 | -2.735 | -1.837 | -4.012 | -2.735 | -1.837 | -4.012 | -0.004 | -0.002 | -0.007 | 0.000 |
| C12 | -2.219 | 0.016 | -2.116 | -2.219 | 0.016 | -2.116 | 0.028 | 0.019 | -0.063 | 0.000 |
| C13 | -1.767 | 0.415 | -0.866 | -1.767 | 0.415 | -0.866 | 0.027 | -0.029 | -0.020 | 0.000 |
| H14 | 1.369 | -1.149 | 0.095 | 1.369 | -1.149 | 0.095 | 0.938 | -1.233 | -0.516 | 0.000 |
| H15 | 1.536 | -1.578 | 1.655 | 1.536 | -1.578 | 1.655 | -0.390 | 0.329 | 0.147 | 0.000 |
| H16 | 1.010 | 0.558 | 2.426 | 1.010 | 0.558 | 2.426 | -0.831 | -0.444 | -2.570 | 0.000 |
| H17 | 0.928 | 1.265 | -0.528 | 0.928 | 1.265 | -0.528 | 0.267 | 1.029 | -0.851 | 0.000 |
| H18 | 0.347 | 2.310 | 0.765 | 0.347 | 2.310 | 0.765 | -0.067 | -0.293 | 0.081 | 0.000 |
| H19 | 2.587 | 2.997 | 0.204 | 2.587 | 2.997 | 0.204 | -0.115 | -0.042 | -0.027 | 0.000 |
| H20 | 2.620 | 2.259 | 1.805 | 2.620 | 2.259 | 1.805 | -0.051 | -0.057 | 0.031 | 0.000 |
| H21 | 3.223 | 0.302 | 0.548 | 3.223 | 0.302 | 0.548 | 0.032 | 0.064 | 0.028 | 0.000 |
| H22 | -0.899 | -0.868 | 2.120 | -0.899 | -0.868 | 2.120 | 0.399 | 0.061 | -0.031 | 0.000 |
| H23 | -1.315 | 0.796 | 1.743 | -1.315 | 0.796 | 1.743 | 0.382 | 0.090 | -0.053 | 0.000 |
| H24 | -0.880 | -2.592 | 0.391 | -0.880 | -2.592 | 0.391 | -0.026 | -0.018 | 0.006 | 0.000 |
| H25 | -1.666 | -3.317 | -1.840 | -1.666 | -3.317 | -1.840 | -0.004 | 0.030 | 0.006 | 0.000 |
| H26 | -2.609 | 0.736 | -2.822 | -2.609 | 0.736 | -2.822 | 0.006 | -0.013 | 0.016 | 0.000 |
| H27 | -1.812 | 1.463 | -0.599 | -1.812 | 1.463 | -0.599 | -0.022 | 0.026 | 0.009 | 0.000 |

Sum of the work: 1.856 eV. Energy above the relaxed shape: 2.253 eV

# O=C(/C=C/[C@@H](O)F)[C@H]1CO1

| atom | x (Å) | y (Å) | z (Å) | x0 (Å) | y0 (Å) | z0 (Å) | Fx (eV/Å) | Fy (eV/Å) | Fz (eV/Å) | work (eV) |
| --- | --- | --- | --- | --- | --- | --- | --- | --- | --- | --- |
| O1 | 0.915 | -0.637 | -2.032 | 0.895 | -0.717 | -2.020 | 0.784 | 1.171 | 4.433 | -0.028 |
| C2 | 1.068 | -0.237 | -0.802 | 1.031 | -0.247 | -0.910 | -0.204 | -1.436 | -6.237 | 0.348 |
| C3 | 0.068 | -0.219 | 0.144 | -0.031 | -0.304 | 0.127 | -3.148 | -0.992 | 2.708 | 0.175 |
| C4 | -1.042 | -0.883 | -0.148 | -1.215 | -0.848 | -0.156 | -5.961 | -0.753 | -0.762 | 0.505 |
| C5 | -2.516 | -0.865 | 0.819 | -2.333 | -0.929 | 0.827 | 10.417 | -5.320 | 3.980 | 1.139 |
| O6 | -3.468 | -0.268 | 0.346 | -3.443 | -0.208 | 0.443 | -3.256 | 3.720 | 8.011 | 0.459 |
| F7 | -2.815 | -2.489 | 1.149 | -2.673 | -2.266 | 0.959 | 0.426 | 3.448 | -1.104 | 0.520 |
| C8 | 2.217 | 0.500 | -0.441 | 2.307 | 0.446 | -0.552 | 7.455 | -11.579 | -9.138 | 1.155 |
| C9 | 2.176 | 1.658 | -0.008 | 2.257 | 1.767 | 0.087 | 0.023 | 17.333 | 5.527 | 1.208 |
| O10 | 2.700 | 0.738 | 0.837 | 2.591 | 0.607 | 0.837 | 0.003 | -2.519 | 2.305 | 0.165 |
| H11 | 0.162 | 0.241 | 1.139 | 0.193 | 0.088 | 1.111 | 0.363 | -0.292 | -0.554 | 0.036 |
| H12 | -1.363 | -1.251 | -1.193 | -1.396 | -1.255 | -1.146 | 1.387 | 0.285 | 1.639 | 0.015 |
| H13 | -1.987 | -0.613 | 1.864 | -2.049 | -0.568 | 1.813 | -2.491 | -0.098 | -1.977 | 0.125 |
| H14 | -3.588 | -0.368 | -0.477 | -3.651 | -0.422 | -0.472 | -1.384 | -1.239 | -9.761 | 0.053 |
| H15 | 3.166 | 0.277 | -1.291 | 3.150 | 0.192 | -1.181 | -2.784 | 0.354 | 2.392 | 0.139 |
| H16 | 1.165 | 2.024 | 0.373 | 1.295 | 2.206 | 0.321 | 1.311 | 0.238 | -0.719 | 0.126 |
| H17 | 3.055 | 2.567 | -0.101 | 3.072 | 2.456 | -0.088 | -2.943 | -2.321 | -0.743 | 0.099 |

Sum of the work: 6.239 eV. Energy above the relaxed shape: 6.356 eV